## Enthalpies of homolysis (calculated, isolated molecules, 298.15 K, some bonds left out, machine-learned potential, ±0.5 kcal/mol)

### FC(F)(F)N1CCC(Cc2ccccc2)CC1

| bond | radicals formed | enthalpy of homolysis (kcal/mol) |
| --- | --- | --- |
| C-C | FC(F)(F)N1CC[CH]CC1 + benzyl radical, [CH2]c1ccccc1 | 78.0 |
| C-H | FC(F)(F)N1CCC([CH]c2ccccc2)CC1 + hydrogen atom, [H] | 89.0 |
| C-H | FC(F)(F)N1[CH]CC(Cc2ccccc2)CC1 + hydrogen atom, [H] | 95.2 |
| C-N | F[C](F)F + c1ccc(CC2CC[N]CC2)cc1 | 97.8 |
| C-H | FC(F)(F)N1CC[C](Cc2ccccc2)CC1 + hydrogen atom, [H] | 98.0 |
| C-H | FC(F)(F)N1C[CH]C(Cc2ccccc2)CC1 + hydrogen atom, [H] | 100.9 |
| C-C | [CH2]C1CCN(C(F)(F)F)CC1 + phenyl radical, [c]1ccccc1 | 103.6 |
| C-H | FC(F)(F)N1CCC(Cc2[c]cccc2)CC1 + hydrogen atom, [H] | 112.4 |
| C-H | FC(F)(F)N1CCC(Cc2c[c]ccc2)CC1 + hydrogen atom, [H] | 112.5 |
| C-H | FC(F)(F)N1CCC(Cc2cc[c]cc2)CC1 + hydrogen atom, [H] | 113.0 |
| C-F | fluorine atom, [F] + F[C](F)N1CCC(Cc2ccccc2)CC1 | 125.1 |

### FC(F)(F)N1CCC(Cl)CC1

| bond | radicals formed | enthalpy of homolysis (kcal/mol) |
| --- | --- | --- |
| C-Cl | FC(F)(F)N1CC[CH]CC1 + chlorine atom, [Cl] | 85.5 |
| C-H | FC(F)(F)N1[CH]CC(Cl)CC1 + hydrogen atom, [H] | 95.3 |
| C-H | FC(F)(F)N1CC[C](Cl)CC1 + hydrogen atom, [H] | 96.8 |
| C-N | F[C](F)F + ClC1CC[N]CC1 | 97.2 |
| C-H | FC(F)(F)N1C[CH]C(Cl)CC1 + hydrogen atom, [H] | 101.0 |
| C-F | fluorine atom, [F] + F[C](F)N1CCC(Cl)CC1 | 125.1 |

### FC(F)(F)N1CCC(c2ccccc2)CC1

| bond | radicals formed | enthalpy of homolysis (kcal/mol) |
| --- | --- | --- |
| C-H | FC(F)(F)N1[CH]CC(c2ccccc2)CC1 + hydrogen atom, [H] | 95.3 |
| C-N | F[C](F)F + c1ccc(C2CC[N]CC2)cc1 | 97.7 |
| C-H | FC(F)(F)N1C[CH]C(c2ccccc2)CC1 + hydrogen atom, [H] | 100.6 |
| C-C | FC(F)(F)N1CC[CH]CC1 + phenyl radical, [c]1ccccc1 | 102.3 |
| C-H | FC(F)(F)N1CCC(c2[c]cccc2)CC1 + hydrogen atom, [H] | 112.1 |
| C-H | FC(F)(F)N1CCC(c2c[c]ccc2)CC1 + hydrogen atom, [H] | 112.5 |
| C-H | FC(F)(F)N1CCC(c2cc[c]cc2)CC1 + hydrogen atom, [H] | 113.0 |
| C-F | fluorine atom, [F] + F[C](F)N1CCC(c2ccccc2)CC1 | 125.1 |

### FC(F)(F)N1CCCCC1

| bond | radicals formed | enthalpy of homolysis (kcal/mol) |
| --- | --- | --- |
| C-H | FC(F)(F)N1[CH]CCCC1 + hydrogen atom, [H] | 95.2 |
| C-N | F[C](F)F + C1CC[N]CC1 | 97.6 |
| C-H | FC(F)(F)N1CC[CH]CC1 + hydrogen atom, [H] | 99.5 |
| C-H | FC(F)(F)N1C[CH]CCC1 + hydrogen atom, [H] | 100.7 |
| C-F | fluorine atom, [F] + F[C](F)N1CCCCC1 | 125.1 |

### FC1CCN(Br)CC1

| bond | radicals formed | enthalpy of homolysis (kcal/mol) |
| --- | --- | --- |
| Br-N | FC1CC[N]CC1 + bromine atom, [Br] | 48.6 |
| C-H | F[C]1CCN(Br)CC1 + hydrogen atom, [H] | 99.6 |
| C-H | FC1[CH]CN(Br)CC1 + hydrogen atom, [H] | 101.7 |
| C-F | fluorine atom, [F] + BrN1CC[CH]CC1 | 115.1 |

### FC1CCN(C(F)(F)F)CC1

| bond | radicals formed | enthalpy of homolysis (kcal/mol) |
| --- | --- | --- |
| C-H | FC1C[CH]N(C(F)(F)F)CC1 + hydrogen atom, [H] | 95.7 |
| C-N | FC1CC[N]CC1 + F[C](F)F | 97.2 |
| C-H | F[C]1CCN(C(F)(F)F)CC1 + hydrogen atom, [H] | 99.0 |
| C-H | FC1[CH]CN(C(F)(F)F)CC1 + hydrogen atom, [H] | 101.9 |
| C-F | fluorine atom, [F] + FC(F)(F)N1CC[CH]CC1 | 115.2 |
| C-F | F[C](F)N1CCC(F)CC1 + fluorine atom, [F] | 125.1 |

### FC1CCN(Cl)CC1

| bond | radicals formed | enthalpy of homolysis (kcal/mol) |
| --- | --- | --- |
| Cl-N | FC1CC[N]CC1 + chlorine atom, [Cl] | 59.1 |
| C-H | F[C]1CCN(Cl)CC1 + hydrogen atom, [H] | 99.7 |
| C-H | FC1[CH]CN(Cl)CC1 + hydrogen atom, [H] | 101.7 |
| C-F | fluorine atom, [F] + ClN1CC[CH]CC1 | 115.2 |

### FC1CCN(c2ccccc2)CC1

| bond | radicals formed | enthalpy of homolysis (kcal/mol) |
| --- | --- | --- |
| C-H | FC1C[CH]N(c2ccccc2)CC1 + hydrogen atom, [H] | 92.6 |
| C-N | FC1CC[N]CC1 + phenyl radical, [c]1ccccc1 | 95.4 |
| C-H | F[C]1CCN(c2ccccc2)CC1 + hydrogen atom, [H] | 98.7 |
| C-H | FC1[CH]CN(c2ccccc2)CC1 + hydrogen atom, [H] | 101.4 |
| C-H | FC1CCN(c2[c]cccc2)CC1 + hydrogen atom, [H] | 111.5 |
| C-H | FC1CCN(c2c[c]ccc2)CC1 + hydrogen atom, [H] | 112.3 |
| C-H | FC1CCN(c2cc[c]cc2)CC1 + hydrogen atom, [H] | 113.4 |
| C-F | fluorine atom, [F] + [CH]1CCN(c2ccccc2)CC1 | 115.3 |